## Calculated bond strengths of NCOC(=O)C(N)CO (isolated molecules, 298.15 K, some bonds left out, machine-learned potential, ±2 kJ/mol)

{"bond": "C-C", "radicals_formed": "N[CH]C(=O)OCN + [CH2]O", "bond_dissociation_enthalpy_kj_per_mol": 286.9}
{"bond": "C-H", "radicals_formed": "NCOC(=O)[C](N)CO + [H] (hydrogen atom)", "bond_dissociation_enthalpy_kj_per_mol": 344.1}
{"bond": "C-N", "radicals_formed": "NCOC(=O)[CH]CO + [NH2] (amino radical)", "bond_dissociation_enthalpy_kj_per_mol": 346.0}
{"bond": "C-C", "radicals_formed": "NCO[C]=O + N[CH]CO", "bond_dissociation_enthalpy_kj_per_mol": 362.1}
{"bond": "C-N", "radicals_formed": "[NH2] (amino radical) + [CH2]OC(=O)C(N)CO", "bond_dissociation_enthalpy_kj_per_mol": 380.6}
{"bond": "C-H", "radicals_formed": "NCOC(=O)C(N)[CH]O + [H] (hydrogen atom)", "bond_dissociation_enthalpy_kj_per_mol": 400.9}
{"bond": "C-O", "radicals_formed": "[CH2]C(N)C(=O)OCN + [OH] (hydroxyl radical)", "bond_dissociation_enthalpy_kj_per_mol": 406.6}
{"bond": "C-H", "radicals_formed": "N[CH]OC(=O)C(N)CO + [H] (hydrogen atom)", "bond_dissociation_enthalpy_kj_per_mol": 411.8}
{"bond": "C-O", "radicals_formed": "NC[O] + NC([C]=O)CO", "bond_dissociation_enthalpy_kj_per_mol": 417.2}
{"bond": "N-H", "radicals_formed": "[NH]C(CO)C(=O)OCN + [H] (hydrogen atom)", "bond_dissociation_enthalpy_kj_per_mol": 426.2}
{"bond": "N-H", "radicals_formed": "[NH]COC(=O)C(N)CO + [H] (hydrogen atom)", "bond_dissociation_enthalpy_kj_per_mol": 433.7}
{"bond": "O-H", "radicals_formed": "NCOC(=O)C(N)C[O] + [H] (hydrogen atom)", "bond_dissociation_enthalpy_kj_per_mol": 453.2}